Acidities, calculated (isolated molecules, 298.15 K, ±1.9 kJ/mol):

**CC(C)(C)CCCC=O**

ion formed: atom; deprotonation enthalpy (kJ/mol)
CC(C)(C)CC[CH-]C=O: C; 1513.6

**CC(C)CCCC(=O)O**

CC(C)CCCC(=O)[O-]: O; 1441.3
CC(C)CC[CH-]C(=O)O: C; 1541.8

**CC(C)CCCCN**

CC(C)CCCC[NH-]: N; 1655.1

**CC(C)CCCS**

CC(C)CCC[S-]: S; 1476.7

**CC(C)CCC[N+](=O)[O-]**

CC(C)CC[CH-][N+](=O)[O-]: C; 1486.1

**CCCC(=O)OC**

CC[CH-]C(=O)OC: C; 1558.7

**CCCCC=O**

CCC[CH-]C=O: C; 1521.9